Isomers, calculated (isolated molecules, 298.15 K)

**C10H11F2N7O4 (±1 kcal/mol)**

isomer                                               enthalpy above the lowest of these (kcal/mol)
CCOc1nnc(N)c([C@@H](O)c2nc(C(=O)NC(F)F)no2)n1        0.0
CN[C@@](C#N)(OC(=O)c1nc([C@H](N)/C=N/O)nn1C=O)C(F)F  30.8

**C16H16S2 (±0.3 kcal/mol)**

isomer                             enthalpy above the lowest of these (kcal/mol)
C=C[C@@H](S/C=C/Cc1ccccc1)c1cccs1  0.0
C=C[C@@H](S/C=C\Cc1ccccc1)c1cccs1  0.9

**C7H15N2OP (±0.5 kcal/mol)**

isomer                       enthalpy above the lowest of these (kcal/mol)
C/N=C(\CP(C)C)NC(C)=O        0.0
COC[C@@](N)(C#N)CP(C)C       22.4
COCC[C@@](N)(C#N)P(C)C       23.7
CP(C)[C@@H]1CNC[C@H]1/C=N/O  47.9

**C6H9NO4S (±0.2 kcal/mol)**

isomer                        enthalpy above the lowest of these (kcal/mol)
C[S@@](=O)CC(=O)/N=C\CC(=O)O  0.0
C[S@@](=O)CC(=O)/N=C/CC(=O)O  2.3

**C9H12F3N3O5S (±0.3 kcal/mol)**

isomer                                                           enthalpy above the lowest of these (kcal/mol)
C[C@@H](O)N1C[C@@](C(F)(F)F)(S(N)(=O)=O)C[C@@H]1C#C[N+](=O)[O-]  0.0
C[C@@H](O)N1C[C@](C(F)(F)F)(S(N)(=O)=O)C[C@H]1C#C[N+](=O)[O-]    0.3
C[C@@H](O)N1C[C@@](C(F)(F)F)(S(N)(=O)=O)C[C@H]1C#C[N+](=O)[O-]   0.9
C[C@@H](O)N1C[C@](C(F)(F)F)(S(N)(=O)=O)C[C@@H]1C#C[N+](=O)[O-]   2.1

**C10H16ClN3OS (±0.3 kcal/mol)**

isomer                           enthalpy above the lowest of these (kcal/mol)
CCCCO[C@@H]1NCCc2nsnc2[C@H]1Cl   0.0
CCCCO[C@@H]1NCCc2nsnc2[C@@H]1Cl  0.4

**C8H9NO2 (±0.2 kcal/mol)**

isomer            enthalpy above the lowest of these (kcal/mol)
OCc1ccccc1/C=N/O  0.0
OCc1ccccc1/C=N\O  3.5

**C8H11NO2S (±0.5 kcal/mol)**

isomer                           enthalpy above the lowest of these (kcal/mol)
C[C@@H](c1ccccc1)S(N)(=O)=O      0.0
CCc1cccc(S(N)(=O)=O)c1           3.3
CCOc1csc(NC(C)=O)c1              7.5
CC(=O)NCCSc1ccco1                10.0
CSc1c(CCO)ccn1C=O                12.2
COc1nc2c(o1)CC[C@@H](S)C2        12.4
CS[C@@H](O)c1cnccc1CO            15.0
CCO[C@@H]1Cc2ocnc2CS1            18.1
COc1ccncc1SCCO                   21.2
C#C[C@@]1(CO)CC[C@@H](C(N)=O)S1  29.5
COc1csc([C@@H](O)C2CC2)n1        36.4
C#C[C@@H]1CSC[C@@]1(O)C(=O)CN    47.0